Conformers (calculated, gas phase, atoms numbered as in the SMILES, hydrogens last, machine-learned potential, ±0.1 kcal/mol)

CC(C)(C)c1ccc(S(C)(=O)=O)c(S)c1

| conformer | shape | relative energy (kcal/mol) |
| --- | --- | --- |
| 1 | C1-C2-C5-C6 179°; C7-C8-S9-C10 109°; C8-C13-S14-H30 -27° | 0.00 |
| 2 | C1-C2-C5-C6 118°; C7-C8-S9-C10 108°; C8-C13-S14-H30 -28° | 0.03 |
| 3 | C1-C2-C5-C6 -179°; C7-C8-S9-C10 106°; C8-C13-S14-H30 162° | 1.55 |
| 4 | C1-C2-C5-C6 120°; C7-C8-S9-C10 -105°; C8-C13-S14-H30 -162° | 1.64 |

CC(C)(C)c1ccc(S(C)(=O)=O)cc1S

| conformer | shape | relative energy (kcal/mol) |
| --- | --- | --- |
| 1 | C1-C2-C5-C6 -2°; C7-C8-S9-C10 86°; C13-C14-S15-H31 -6° | 0.00 |
| 2 | C1-C2-C5-C6 116°; C7-C8-S9-C10 88°; C13-C14-S15-H31 -173° | 2.69 |

CC(C)c1ccc(C(C)(C)C)cc1C(N)=O

| conformer | shape | relative energy (kcal/mol) |
| --- | --- | --- |
| 1 | C1-C2-C4-C5 80°; C6-C7-C8-C9 2°; C12-C13-C14-N15 45°; C13-C14-N15-H36 18° | 0.00 |
| 2 | C1-C2-C4-C5 -107°; C6-C7-C8-C9 -2°; C12-C13-C14-N15 45°; C13-C14-N15-H36 17° | 0.33 |
| 3 | C1-C2-C4-C5 45°; C6-C7-C8-C9 0°; C12-C13-C14-N15 49°; C13-C14-N15-H36 16° | 0.75 |
| 4 | C1-C2-C4-C5 -68°; C6-C7-C8-C9 120°; C12-C13-C14-N15 129°; C13-C14-N15-H36 -13° | 1.38 |
| 5 | C1-C2-C4-C5 132°; C6-C7-C8-C9 88°; C12-C13-C14-N15 -55°; C13-C14-N15-H36 -177° | 2.18 |

CCc1cc(C(F)(F)F)ccc1NC(C)=O

| conformer | shape | relative energy (kcal/mol) |
| --- | --- | --- |
| 1 | C1-C2-C3-C4 100°; C4-C5-C6-F7 83°; C11-C12-N13-C14 4°; C12-N13-C14-C15 177° | 0.00 |
| 2 | C1-C2-C3-C4 100°; C4-C5-C6-F7 -8°; C11-C12-N13-C14 1°; C12-N13-C14-C15 -179° | 0.04 |
| 3 | C1-C2-C3-C4 101°; C4-C5-C6-F7 161°; C11-C12-N13-C14 113°; C12-N13-C14-C15 -171° | 2.11 |
| 4 | C1-C2-C3-C4 -102°; C4-C5-C6-F7 169°; C11-C12-N13-C14 52°; C12-N13-C14-C15 -4° | 2.35 |
| 5 | C1-C2-C3-C4 95°; C4-C5-C6-F7 89°; C11-C12-N13-C14 95°; C12-N13-C14-C15 -7° | 3.04 |

CCc1cc(F)ccc1C(N)=O

| conformer | shape | relative energy (kcal/mol) |
| --- | --- | --- |
| 1 | C1-C2-C3-C4 85°; C8-C9-C10-N11 39°; C9-C10-N11-H21 174° | 0.00 |
| 2 | C1-C2-C3-C4 -11°; C8-C9-C10-N11 39°; C9-C10-N11-H21 21° | 1.10 |
| 3 | C1-C2-C3-C4 76°; C8-C9-C10-N11 -140°; C9-C10-N11-H21 170° | 1.94 |
| 4 | C1-C2-C3-C4 24°; C8-C9-C10-N11 139°; C9-C10-N11-H21 -170° | 2.69 |

CCc1ccc(C(=O)O)c(C=O)c1

| conformer | shape | relative energy (kcal/mol) |
| --- | --- | --- |
| 1 | C1-C2-C3-C4 -94°; C5-C6-C7-O8 159°; C6-C7-O9-H21 178°; C6-C10-C11-O12 167° | 0.00 |
| 2 | C1-C2-C3-C4 88°; C5-C6-C7-O8 159°; C6-C7-O9-H21 178°; C6-C10-C11-O12 167° | 0.01 |
| 3 | C1-C2-C3-C4 11°; C5-C6-C7-O8 -159°; C6-C7-O9-H21 -178°; C6-C10-C11-O12 -165° | 0.77 |
| 4 | C1-C2-C3-C4 -89°; C5-C6-C7-O8 -23°; C6-C7-O9-H21 -179°; C6-C10-C11-O12 166° | 1.00 |
| 5 | C1-C2-C3-C4 -87°; C5-C6-C7-O8 1°; C6-C7-O9-H21 -1°; C6-C10-C11-O12 0°; hydrogen bond O9-H···O12 1.60 Å | 1.05 |